Geometry (calculated, isolated molecules, Å, at the energy minimum)

42
C11H20N6O4S
H 0.379 1.798 0.097
N 2.244 1.131 -1.829
C 0.436 0.754 0.390
N -2.019 0.489 0.461
C 0.088 -1.603 -0.161
C -0.759 0.266 1.200
H 0.940 -3.214 0.719
H 1.941 -1.889 -2.361
H -2.073 2.604 0.705
O -0.902 -3.445 -1.357
H -1.453 2.037 -0.862
N 2.960 3.101 -1.582
H 1.397 1.817 2.861
H -1.335 -1.840 1.521
S -0.898 1.029 2.865
N 1.238 -2.474 0.089
H 0.771 1.388 4.460
O 1.904 -0.959 -2.638
H 1.512 1.371 -3.819
C -1.012 -2.298 -0.976
C -2.177 1.845 -0.075
H 1.288 0.107 3.362
H -4.062 0.077 0.549
C 1.982 1.804 -2.957
C -0.473 -1.239 1.241
O 1.683 -3.156 -1.088
H 0.317 -1.423 1.972
C 0.514 -0.226 -0.783
H -2.064 -0.727 -0.691
H 2.652 -0.562 -0.746
H 0.885 -3.629 -1.394
N 2.860 1.964 -0.975
H -3.097 -0.831 1.712
C 0.817 1.086 3.416
H -3.441 0.881 2.003
C 1.890 -0.229 -1.451
H -3.171 1.919 -0.509
N 2.422 3.036 -2.826
O -2.099 -1.592 -1.212
H 1.336 0.643 0.994
H -0.202 0.054 -1.559
C -3.219 0.137 1.234
SMILES: CS[C@@]1(N(C)C)C[C@@H]([C@@H](O)n2cnnn2)[C@](NO)(C(=O)O)C1

42
C11H20N6O4S
C -0.071 -0.700 -1.238
H -2.602 0.706 2.058
N 1.132 2.297 -0.552
O -2.143 -0.136 1.970
H -0.264 -0.829 1.845
C 1.978 0.985 1.375
H -0.862 1.932 0.729
H -1.414 -0.969 -4.300
H 2.722 2.089 2.693
N -0.745 2.121 3.241
H 0.869 -1.514 -4.353
S -0.217 -2.348 -0.366
H 2.433 2.594 -1.896
C 0.890 -1.643 -3.272
C 1.034 1.028 0.174
H -2.486 -2.721 -1.181
H 0.966 -0.444 4.109
H 1.838 0.246 -1.645
C -1.087 0.313 -0.696
H 1.882 -1.378 -2.917
C -1.987 -2.688 -0.218
H -2.073 -0.102 -0.506
N 0.561 1.510 4.879
N -0.123 -0.776 -2.687
H 1.917 -0.896 -0.306
H -2.211 -0.545 -2.786
O 2.456 -0.021 1.835
H -1.649 -2.210 -3.065
H 0.996 3.041 0.126
C 0.471 0.507 4.036
H -2.475 -1.976 0.443
C -0.467 0.926 0.563
O 2.501 2.471 -0.947
C -0.774 0.131 1.839
H -1.178 1.101 -1.444
N -0.216 2.497 4.355
H -2.041 -3.675 0.237
C 1.299 -0.141 -0.785
O 2.168 2.199 1.909
C -1.421 -1.149 -3.226
N -0.317 0.866 3.014
H 0.712 -2.700 -3.040
SMILES: CS[C@@]1(N(C)C)C[C@@H]([C@H](O)n2cnnn2)[C@@](NO)(C(=O)O)C1

42
C11H20N6O4S
N -2.364 1.307 2.360
C -0.860 0.971 -2.596
H -0.609 -1.464 -0.129
N 2.066 -1.715 0.073
C 3.344 -1.615 -0.620
C -0.836 0.652 0.029
H 2.495 0.660 3.380
H 0.979 -2.845 -1.396
H 2.020 0.729 -1.696
C -3.684 -0.375 1.974
H 3.870 -0.721 -0.297
H 2.060 -3.742 -0.326
H 1.981 -0.907 2.728
C 1.296 -0.480 0.023
O -0.766 3.271 -0.782
O -0.458 1.821 -3.533
C 1.797 0.165 2.711
C 1.359 -2.911 -0.366
H 0.180 2.414 -3.090
C -0.103 1.101 -1.272
C 1.140 0.175 -1.368
H -0.738 4.040 -1.358
N -3.785 -0.087 3.254
H 0.952 -0.615 -2.099
H 0.533 -3.143 0.299
C -2.363 0.557 0.019
N -2.813 0.472 1.410
O -2.890 -0.590 -0.571
H 0.780 0.393 3.023
H -0.609 1.423 0.764
H -4.194 -1.152 1.440
H 1.015 2.543 -0.417
H -2.786 1.467 -0.413
H -2.611 -0.556 -1.501
C -0.163 -0.651 0.442
H 3.232 -1.589 -1.713
H 3.950 -2.482 -0.365
N 0.367 2.489 -1.201
O -1.686 0.123 -2.836
S 2.140 0.784 1.057
H -0.287 -0.878 1.499
N -2.952 0.962 3.459
SMILES: CS[C@@]1(N(C)C)C[C@H]([C@@H](O)n2cnnn2)[C@](NO)(C(=O)O)C1

20
C8H8N2O2
C 2.241 -1.233 -0.186
C -3.369 1.941 0.531
H -0.592 -0.299 -1.803
C 0.146 -0.425 -1.031
C 1.916 -0.656 1.034
H -1.226 1.110 1.557
N 0.783 0.006 1.261
O 3.873 -2.481 -1.374
H 1.559 -1.552 -2.192
H 4.151 -1.981 0.557
C -2.311 1.142 -0.187
C 3.515 -1.951 -0.346
C -0.077 0.114 0.246
N -1.227 0.814 0.595
H -4.340 1.646 0.147
H -3.221 2.996 0.303
C 1.327 -1.108 -1.234
H 2.599 -0.729 1.872
O -2.408 0.840 -1.358
H -3.341 1.808 1.610
SMILES: CC(=O)Nc1ccc(C=O)cn1

20
C7H10N2O
C -1.594 -2.379 -1.875
C 0.062 0.656 -0.550
H -1.905 -2.312 -2.920
C 1.600 1.991 0.924
N -0.855 -0.417 -0.653
C 0.585 0.857 0.847
H -1.012 -3.302 -1.806
C -0.664 -1.232 -1.611
C 2.509 2.280 3.414
H -0.268 1.048 1.499
H 2.428 1.791 0.244
C 2.108 2.162 2.283
H -3.318 -1.639 -1.121
N -2.763 -2.480 -1.029
H 1.141 2.917 0.582
H -2.475 -2.504 -0.059
O 0.344 1.368 -1.485
H 0.191 -1.120 -2.283
H 2.868 2.395 4.406
H 1.017 -0.084 1.193
SMILES: C#CCCC(=O)/N=C/CN

20
C7H10N2O
C -1.375 -0.773 1.596
H -2.323 1.133 1.902
H 2.032 -1.256 -1.741
C 1.393 -0.478 -1.320
H -0.356 -0.791 -2.605
C -1.650 0.673 1.180
H -2.325 -1.303 1.675
C 0.596 2.109 1.061
H 1.593 -0.435 -0.248
N 1.644 0.765 -2.042
N -0.873 -1.331 -0.730
H 1.491 2.681 1.045
C -0.426 1.471 1.102
H 2.636 0.940 -2.109
O 0.290 -2.372 0.955
H 1.237 1.540 -1.535
H -0.879 -0.819 2.562
H -2.153 0.688 0.213
C -0.524 -1.546 0.612
C -0.027 -0.896 -1.573
SMILES: C#CCCC(=O)/N=C\CN